Reaction enthalpies from bond strengths (computed, isolated molecules, 298.15 K, bond dissociation enthalpies in kJ/mol, machine-learned potential, ±2 kJ/mol)

O=S(=O)(NCCl)c1cccc(CO)c1 + water (O) -> O=S(=O)(NCCl)c1cccc(O)c1 + methanol (CO)
Broken: C-C in O=S(=O)(NCCl)c1cccc(CO)c1 415.2, O-H in water (O) 496.4
Formed: C-O in O=S(=O)(NCCl)c1cccc(O)c1 468.2, C-H in methanol (CO) 401.6
ΔH = 911.6 - 869.8 = 41.8 kJ/mol

O=S(=O)(NCCl)c1cccc(F)c1 + methane (C) -> Cc1cccc(S(=O)(=O)NCCl)c1 + hydrogen fluoride (F)
Broken: C-F in O=S(=O)(NCCl)c1cccc(F)c1 527.6, C-H in methane (C) 438.0
Formed: C-C in Cc1cccc(S(=O)(=O)NCCl)c1 436.3, F-H in hydrogen fluoride (F) 570.3
ΔH = 965.6 - 1006.6 = -41.0 kJ/mol